(RbF)8 clusters (from a machine-learned potential, ±0.05 eV), calculated:

{"isomer": "A", "shape": "long", "neighbours per atom": "3.5", "relative energy (eV)": "0.0"}
{"isomer": "B", "shape": "compact", "neighbours per atom": "3.5", "relative energy (eV)": "0.3"}
{"isomer": "C", "shape": "compact", "neighbours per atom": "3.2", "relative energy (eV)": "0.3"}
{"isomer": "D", "shape": "compact", "neighbours per atom": "3.5", "relative energy (eV)": "0.4"}
{"isomer": "E", "shape": "compact", "neighbours per atom": "3.4", "relative energy (eV)": "0.5"}

Isomer A (Å):
atom,x,y,z
F,2.160,-2.182,-1.091
Rb,-1.469,0.280,0.509
F,-2.603,-1.786,-3.396
F,-3.718,0.295,-0.871
F,4.411,0.125,0.508
Rb,2.153,0.510,-0.802
F,-0.291,0.544,-1.914
F,3.316,-2.635,2.282
Rb,0.889,-2.680,1.248
Rb,-3.812,-2.256,-1.176
Rb,-2.597,0.772,-3.135
Rb,-0.176,-2.115,-2.416
F,-1.451,-2.372,-0.040
Rb,4.521,-2.398,0.024
Rb,3.293,-0.119,2.810
F,0.978,0.005,1.585

Neighbours:
F: 4 with 4 Rb, 4 with 3 Rb
Rb: 4 with 4 F, 4 with 3 F

Isomer B (Å):
16
Rb8F8
F       1.317      2.710     -3.226
Rb      2.044      0.269     -3.162
F      -1.351     -3.006      1.006
F       0.097     -0.418     -1.404
Rb     -0.818      2.682      2.207
Rb      2.897      3.505     -1.340
Rb      0.171     -2.371      2.998
F      -2.440      2.056      0.340
Rb      0.499     -3.015     -0.745
Rb     -0.732      2.297     -1.628
F       1.000      2.930      0.364
Rb      1.939      0.294      0.717
F       1.976     -2.334      1.193
Rb     -2.047     -0.525      0.480
F       3.548      1.037     -1.280
F      -0.290      0.142      2.435

Neighbours:
F: 5 with 3 Rb, 2 with 4 Rb, 1 with 5 Rb
Rb: 5 with 3 F, 2 with 4 F, 1 with 5 F

Isomer C (Å):
Rb 2.069 -2.640 0.202
F 2.991 -1.972 -2.114
Rb -0.334 1.898 -2.506
F -0.403 -2.145 0.914
Rb -2.404 -2.209 2.621
Rb 1.560 -1.039 -4.045
F 2.692 -0.228 0.892
F -1.443 1.311 -0.204
F -1.886 0.225 3.226
Rb -3.459 1.263 1.487
Rb 0.276 0.429 1.703
Rb 3.819 0.386 -1.329
F -3.893 -1.167 0.811
F -0.837 -0.511 -3.295
Rb -2.027 -1.260 -1.071
F 2.124 1.315 -3.036

Neighbours:
F: 6 with 3 Rb, 2 with 4 Rb
Rb: 6 with 3 F, 2 with 4 F